Bond strengths, computed (gas phase, 298.15 K, ±2 kJ/mol)

**COS(=O)(=O)c1cccc(F)c1**

bond: radicals formed; bond dissociation enthalpy (kJ/mol)
C-F: COS(=O)(=O)c1c[c]ccc1 + [F] (fluorine atom); 523.4
C-H: COS(=O)(=O)c1[c]c(F)ccc1 + [H] (hydrogen atom); 492.2
C-H: COS(=O)(=O)c1[c]ccc(F)c1 + [H] (hydrogen atom); 485.4
C-H: COS(=O)(=O)c1cc[c]c(F)c1 + [H] (hydrogen atom); 483.5
C-H: COS(=O)(=O)c1c[c]cc(F)c1 + [H] (hydrogen atom); 475.6
C-H: [CH2]OS(=O)(=O)c1cccc(F)c1 + [H] (hydrogen atom); 424.2
C-S: CO[S](=O)=O + Fc1c[c]ccc1; 363.5
C-O: [CH3] (methyl radical) + [O]S(=O)(=O)c1cccc(F)c1; 360.8
O-S: C[O] (methoxy radical) + O=[S](=O)c1cccc(F)c1; 333.1

**COS(=O)(=O)c1cccc(OC(C)=O)c1**

C-H: COS(=O)(=O)c1[c]ccc(OC(C)=O)c1 + [H] (hydrogen atom); 484.6
C-H: COS(=O)(=O)c1cc[c]c(OC(C)=O)c1 + [H] (hydrogen atom); 481.7
C-H: COS(=O)(=O)c1[c]c(OC(C)=O)ccc1 + [H] (hydrogen atom); 481.5
C-H: COS(=O)(=O)c1c[c]cc(OC(C)=O)c1 + [H] (hydrogen atom); 475.2
C-H: [CH2]OS(=O)(=O)c1cccc(OC(C)=O)c1 + [H] (hydrogen atom); 423.8
C-O: COS(=O)(=O)c1c[c]ccc1 + CC([O])=O; 422.4
C-H: [CH2]C(=O)Oc1cccc(S(=O)(=O)OC)c1 + [H] (hydrogen atom); 412.5
C-C: COS(=O)(=O)c1cccc(O[C]=O)c1 + [CH3] (methyl radical); 401.8
C-S: CO[S](=O)=O + CC(=O)Oc1c[c]ccc1; 374.1
C-O: [CH3] (methyl radical) + CC(=O)Oc1cccc(S([O])(=O)=O)c1; 368.2
O-S: C[O] (methoxy radical) + CC(=O)Oc1cccc([S](=O)=O)c1; 340.4
C-O: COS(=O)(=O)c1cccc([O])c1 + C[C]=O (acetyl radical); 329.7

**COS(=O)(=O)c1cccc(OC(F)(F)F)c1**

C-F: COS(=O)(=O)c1cccc(O[C](F)F)c1 + [F] (fluorine atom); 533.8
C-H: COS(=O)(=O)c1[c]c(OC(F)(F)F)ccc1 + [H] (hydrogen atom); 489.5
C-H: COS(=O)(=O)c1[c]ccc(OC(F)(F)F)c1 + [H] (hydrogen atom); 484.6
C-H: COS(=O)(=O)c1cc[c]c(OC(F)(F)F)c1 + [H] (hydrogen atom); 478.1
C-H: COS(=O)(=O)c1c[c]cc(OC(F)(F)F)c1 + [H] (hydrogen atom); 475.6
C-O: COS(=O)(=O)c1c[c]ccc1 + [O]C(F)(F)F; 457.1
C-H: [CH2]OS(=O)(=O)c1cccc(OC(F)(F)F)c1 + [H] (hydrogen atom); 428.1
C-S: CO[S](=O)=O + FC(F)(F)Oc1c[c]ccc1; 366.4
C-O: [CH3] (methyl radical) + [O]S(=O)(=O)c1cccc(OC(F)(F)F)c1; 364.1
C-O: COS(=O)(=O)c1cccc([O])c1 + F[C](F)F; 343.6
O-S: C[O] (methoxy radical) + O=[S](=O)c1cccc(OC(F)(F)F)c1; 336.3

**COS(=O)(=O)c1cccc(P(C)C)c1**

C-H: COS(=O)(=O)c1[c]ccc(P(C)C)c1 + [H] (hydrogen atom); 481.0
C-H: COS(=O)(=O)c1[c]c(P(C)C)ccc1 + [H] (hydrogen atom); 473.4
C-H: COS(=O)(=O)c1c[c]cc(P(C)C)c1 + [H] (hydrogen atom); 473.3
C-H: COS(=O)(=O)c1cc[c]c(P(C)C)c1 + [H] (hydrogen atom); 469.0
C-H: [CH2]OS(=O)(=O)c1cccc(P(C)C)c1 + [H] (hydrogen atom); 420.6
C-H: [CH2]P(C)c1cccc(S(=O)(=O)OC)c1 + [H] (hydrogen atom); 412.0
C-S: CO[S](=O)=O + CP(C)c1c[c]ccc1; 371.2
C-O: [CH3] (methyl radical) + CP(C)c1cccc(S([O])(=O)=O)c1; 363.6
C-P: COS(=O)(=O)c1c[c]ccc1 + C[P]C; 360.2
O-S: C[O] (methoxy radical) + CP(C)c1cccc([S](=O)=O)c1; 336.0
C-P: COS(=O)(=O)c1cccc([P]C)c1 + [CH3] (methyl radical); 294.8

**COS(=O)(=O)c1cccc(S(C)=O)c1**

C-H: COS(=O)(=O)c1[c]ccc(S(C)=O)c1 + [H] (hydrogen atom); 483.3
C-H: COS(=O)(=O)c1[c]c(S(C)=O)ccc1 + [H] (hydrogen atom); 482.4
C-H: COS(=O)(=O)c1c[c]cc(S(C)=O)c1 + [H] (hydrogen atom); 475.0
C-H: COS(=O)(=O)c1cc[c]c(S(C)=O)c1 + [H] (hydrogen atom); 473.6
C-H: [CH2]S(=O)c1cccc(S(=O)(=O)OC)c1 + [H] (hydrogen atom); 429.5
C-H: [CH2]OS(=O)(=O)c1cccc(S(C)=O)c1 + [H] (hydrogen atom); 421.3
C-S: CO[S](=O)=O + CS(=O)c1c[c]ccc1; 366.9
C-O: [CH3] (methyl radical) + CS(=O)c1cccc(S([O])(=O)=O)c1; 363.9
O-S: C[O] (methoxy radical) + CS(=O)c1cccc([S](=O)=O)c1; 335.7
C-S: COS(=O)(=O)c1c[c]ccc1 + C[S]=O; 273.3
C-S: COS(=O)(=O)c1cccc([S]=O)c1 + [CH3] (methyl radical); 217.1

**COS(=O)(=O)c1cccc(S)c1**

C-H: COS(=O)(=O)c1[c]ccc(S)c1 + [H] (hydrogen atom); 483.7
C-H: COS(=O)(=O)c1[c]c(S)ccc1 + [H] (hydrogen atom); 480.4
C-H: COS(=O)(=O)c1cc[c]c(S)c1 + [H] (hydrogen atom); 475.8
C-H: COS(=O)(=O)c1c[c]cc(S)c1 + [H] (hydrogen atom); 474.4
C-H: [CH2]OS(=O)(=O)c1cccc(S)c1 + [H] (hydrogen atom); 421.0
C-S: CO[S](=O)=O + Sc1c[c]ccc1; 369.7
C-S: COS(=O)(=O)c1c[c]ccc1 + [SH] (sulfanyl radical); 368.0
C-O: [CH3] (methyl radical) + [O]S(=O)(=O)c1cccc(S)c1; 364.1
S-H: COS(=O)(=O)c1cccc([S])c1 + [H] (hydrogen atom); 342.0
O-S: C[O] (methoxy radical) + O=[S](=O)c1cccc(S)c1; 336.5